Reaction energies (calculated, isolated molecules, 298.15 K, ±0.5 to 1.2 kcal/mol)

reaction: type; ΔH (kcal/mol); Gibbs energy of reaction (kcal/mol)
COC1(B(O)O)C(C#N)OCC1S(=O)(=O)Nc1ccccn1 + chlorine, ClCl -> COC1(B(O)O)C(C#N)OCC1S(=O)(=O)Nc1ccc(Cl)cn1 + hydrogen chloride, Cl: chlorination of the aromatic ring; -28.9; -28.2
COC1(B(O)O)C(C#N)OCC1S(=O)(=O)Nc1ccccn1 + chlorine, ClCl -> COC1(B(O)O)C(C#N)OCC1S(=O)(=O)Nc1ncccc1Cl + hydrogen chloride, Cl: chlorination of the aromatic ring; -29.4; -29.2
COC1(B(O)O)CCCCCC1 + chlorine, ClCl -> COC1(B(O)O)CCCCCC1Cl + hydrogen chloride, Cl: chlorination of a saturated carbon; -29.6; -29.0
COC1(B(O)O)CCCCCC1 + chlorine, ClCl -> COC1(B(O)O)CCCC(Cl)CC1 + hydrogen chloride, Cl: chlorination of a saturated carbon; -32.8; -31.9
COC1(Br)CCOC1 -> COC1=COCC1 + hydrogen bromide, Br: loss of hydrogen bromide; 17.0; 6.3
COC1(Br)CCOC1 + ammonia, N -> COC1(N)CCOC1 + hydrogen bromide, Br: exchange of bromine for amino; 1.5; 2.3